Tautomeric equilibria, calculated (isolated molecules, 298.15 K, ±1.9 kJ/mol)

{"tautomer_a": "CC(=O)NN1CCCC1=O", "tautomer_b": "C=C(O)NN1CCC=C1O", "delta_h_a_to_b_kj_per_mol": 190, "delta_g_a_to_b_kj_per_mol": 195}
{"tautomer_a": "CC(=O)NN1CCCC1=O", "tautomer_b": "CC(O)=NN1CCCC1=O", "delta_h_a_to_b_kj_per_mol": 13, "delta_g_a_to_b_kj_per_mol": 18}
{"tautomer_a": "CC(=O)NN1CCCC1=O", "tautomer_b": "CC(O)=NN1CCC=C1O", "delta_h_a_to_b_kj_per_mol": 124, "delta_g_a_to_b_kj_per_mol": 127}
{"tautomer_a": "CC(=O)NN1CCCC1=O", "tautomer_b": "CC(=O)NN1CCC=C1O", "delta_h_a_to_b_kj_per_mol": 105, "delta_g_a_to_b_kj_per_mol": 106}
{"tautomer_a": "CC(=O)OC1CC(=O)N(Br)C1", "tautomer_b": "C=C(O)OC1C=C(O)N(Br)C1", "delta_h_a_to_b_kj_per_mol": 194, "delta_g_a_to_b_kj_per_mol": 197}
{"tautomer_a": "CC(=O)OC1CC(=O)N(Br)C1", "tautomer_b": "C=C(O)OC1CC(=O)N(Br)C1", "delta_h_a_to_b_kj_per_mol": 110, "delta_g_a_to_b_kj_per_mol": 113}
{"tautomer_a": "CC(=O)OC1CC(=O)N(Br)C1", "tautomer_b": "CC(=O)OC1C=C(O)N(Br)C1", "delta_h_a_to_b_kj_per_mol": 84, "delta_g_a_to_b_kj_per_mol": 85}